## Calculated enthalpies of isomers of C7H13BrOSi (gas phase, 298.15 K, ±0.8 kJ/mol)

isomer: ΔH relative to the lowest isomer listed (kJ/mol)
C[Si](C)(C)/C=C/C(=O)CBr: 0
C[Si](C)(C)/C=C\C(=O)CBr: 3